Heats of reaction, computed (isolated molecules, 298.15 K, from a machine-learned potential, ±4 kJ/mol)

reaction: type; heat of reaction (kJ/mol)
- CSc1c([N+](=O)[O-])ccnc1C(=O)OO + O = CSc1cccnc1C(=O)OO + O[N+](=O)[O-]: reverse of the nitration of the aromatic ring with nitric acid; 95